Computed positions (Å), relaxed molecules. Atoms in the order of the SMILES, hydrogens last

atom x y z
C1 1.545 2.265 0.074
N2 0.496 2.469 1.049
C3 0.880 3.412 2.084
C4 -0.045 1.280 1.568
C5 0.250 0.058 1.172
C6 0.408 -1.146 0.673
Si7 -0.605 -1.752 -0.776
C8 -1.509 -3.308 -0.276
C9 0.551 -2.141 -2.193
C10 -1.810 -0.417 -1.265
H11 2.420 1.760 0.505
H12 1.855 3.231 -0.322
H13 1.170 1.653 -0.745
H14 1.759 3.076 2.649
H15 1.104 4.375 1.629
H16 0.053 3.545 2.780
H17 -0.779 1.422 2.353
H18 1.161 -1.794 1.121
H19 -2.066 -3.725 -1.115
H20 -0.812 -4.071 0.073
H21 -2.215 -3.108 0.531
H22 -0.001 -2.528 -3.051
H23 1.090 -1.250 -2.515
H24 1.287 -2.892 -1.905
H25 -1.292 0.502 -1.538
H26 -2.411 -0.735 -2.118
H27 -2.486 -0.182 -0.443

Bonds of each atom but hydrogen, with their lengths:
C1: N2 1.447, H11 1.098, H12 1.089, H13 1.089
N2: C1 1.447, C3 1.452, C4 1.406
C3: N2 1.452, H14 1.098, H15 1.088, H16 1.089
C4: N2 1.406, C5 1.318, H17 1.084
C5: C4 1.318, C6 1.313
C6: C5 1.313, Si7 1.869, H18 1.090
Si7: C6 1.869, C8 1.868, C9 1.870, C10 1.864
C8: Si7 1.868, H19 1.090, H20 1.091, H21 1.091
C9: Si7 1.870, H22 1.091, H23 1.090, H24 1.090
C10: Si7 1.864, H25 1.090, H26 1.091, H27 1.090

Double bonds: C4=C5, C5=C6

SMILES: CN(C)C=C=C[Si](C)(C)C

---

atom x y z
C1 2.263 1.398 0.769
C2 0.839 0.930 0.687
O3 -0.018 1.276 1.466
C4 0.525 -0.024 -0.458
N5 -0.882 -0.300 -0.585
C6 -1.623 0.441 -1.457
O7 -1.164 1.277 -2.202
C8 -1.521 -1.150 0.389
C9 -0.994 -2.522 0.330
N10 -0.546 -3.587 0.290
H11 2.951 0.556 0.698
H12 2.468 2.056 -0.076
H13 2.423 1.937 1.697
H14 1.077 -0.955 -0.307
H15 0.866 0.419 -1.394
H16 -2.693 0.187 -1.427
H17 -2.591 -1.176 0.187
H18 -1.378 -0.761 1.398

Bonds of each atom but hydrogen, with their lengths:
C1: C2 1.501, H11 1.090, H12 1.090, H13 1.085
C2: C1 1.501, O3 1.209, C4 1.523
O3: C2 1.209
C4: C2 1.523, N5 1.439, H14 1.093, H15 1.090
N5: C4 1.439, C6 1.363, C8 1.442
C6: N5 1.363, O7 1.210, H16 1.100
O7: C6 1.210
C8: N5 1.442, C9 1.471, H17 1.089, H18 1.091
C9: C8 1.471, N10 1.156
N10: C9 1.156

Double bonds: C2=O3, C6=O7
Triple bond: C9#N10

SMILES: CC(=O)CN(C=O)CC#N